Computed conformers of CCc1ncccc1O (gas phase, atoms numbered as in the SMILES, hydrogens last, from a machine-learned potential, ±0.4 kJ/mol):

{"conformer": "1", "shape": "C1-C2-C3-N4 97°; C7-C8-O9-H18 179°", "delta_e_kj_per_mol": 0.0}
{"conformer": "2", "shape": "C1-C2-C3-N4 0°; C7-C8-O9-H18 -180°", "delta_e_kj_per_mol": 0.1}
{"conformer": "3", "shape": "C1-C2-C3-N4 -1°; C7-C8-O9-H18 0°", "delta_e_kj_per_mol": 2.0}